Calculated bond dissociation enthalpy by substituent (gas phase, 298.15 K, from a machine-learned potential, ±0.5 kcal/mol):

substituent: molecule, product, bond dissociation enthalpy (kcal/mol)
silyl: C=C(C)C(O)(C#N)C[SiH3], C=C(C)C([O])(C#N)C[SiH3] + [H], 107.4
benzyl: C=C(C)C(O)(C#N)CCc1ccccc1, C=C(C)C([O])(C#N)CCc1ccccc1 + [H], 107.6
dimethylphosphino: C=C(C)C(O)(C#N)CP(C)C, C=C(C)C([O])(C#N)CP(C)C + [H], 108.4
hydroxymethyl: C=C(C)C(O)(C#N)CCO, C=C(C)C([O])(C#N)CCO + [H], 109.4
hydroxy: C=C(C)C(O)(C#N)CO, C=C(C)C([O])(C#N)CO + [H], 110.3

isopropenyl: C=C(C)C(=O)C(=O)C(C)(C)C, C=C(C)[C]=O + CC(C)(C)[C]=O, 70.5
H: CC(C)(C)C(=O)C=O, CC(C)(C)[C]=O + [CH]=O, 70.6
methyl: CC(=O)C(=O)C(C)(C)C, C[C]=O + CC(C)(C)[C]=O, 71.1
4-fluorophenyl: CC(C)(C)C(=O)C(=O)c1ccc(F)cc1, CC(C)(C)[C]=O + O=[C]c1ccc(F)cc1, 71.1
cyclopropyl: CC(C)(C)C(=O)C(=O)C1CC1, CC(C)(C)[C]=O + O=[C]C1CC1, 72.0

carbamoyl: NC(=O)c1cccc(C(=O)CBr)c1, NC(=O)c1[c]ccc(C(=O)CBr)c1 + [H], 111.4
hydroxymethyl: O=C(CBr)c1cccc(CO)c1, O=C(CBr)c1cc[c]c(CO)c1 + [H], 112.8
methylthio: CSc1cccc(C(=O)CBr)c1, CSc1[c]ccc(C(=O)CBr)c1 + [H], 113.0
acetamido: CC(=O)Nc1cccc(C(=O)CBr)c1, CC(=O)Nc1[c]ccc(C(=O)CBr)c1 + [H], 113.4
carboxy: O=C(O)c1cccc(C(=O)CBr)c1, O=C(O)c1[c]ccc(C(=O)CBr)c1 + [H], 114.1